## Conformers of CC(=O)NC[P@@H]C(F)F, calculated (isolated molecules, atoms numbered as in the SMILES, hydrogens last, machine-learned potential, ±0.4 kJ/mol)

conformer: shape, relative energy (kJ/mol)
1: C1-C2-N4-C5 -172°; C2-N4-C5-P6 87°; N4-C5-P6-C7 -45°; C5-P6-C7-F8 67°, 0.0
2: C1-C2-N4-C5 173°; C2-N4-C5-P6 -97°; N4-C5-P6-C7 68°; C5-P6-C7-F8 159°, 2.1
3: C1-C2-N4-C5 -177°; C2-N4-C5-P6 99°; N4-C5-P6-C7 82°; C5-P6-C7-F8 -67°, 2.5
4: C1-C2-N4-C5 179°; C2-N4-C5-P6 53°; N4-C5-P6-C7 156°; C5-P6-C7-F8 -72°, 3.2
5: C1-C2-N4-C5 -178°; C2-N4-C5-P6 -81°; N4-C5-P6-C7 -44°; C5-P6-C7-F8 -175°, 3.2